Heats of reaction, computed (isolated molecules, 298.15 K, from a machine-learned potential, ±3 kJ/mol):

{"reaction": "NCCNS(=O)(=O)CS + methane (C) = CCNS(=O)(=O)CS + methylamine (CN)", "type": "exchange of groups with methane", "delta_h_kj_per_mol": 26.9}
{"reaction": "NCCNS(=O)(=O)CS + chlorine (ClCl) = NCC(Cl)NS(=O)(=O)CS + hydrogen chloride (Cl)", "type": "chlorination of a saturated carbon", "delta_h_kj_per_mol": -132.1}
{"reaction": "NCCS(=O)(=O)NCF + chlorine (ClCl) = NC(Cl)CS(=O)(=O)NCF + hydrogen chloride (Cl)", "type": "chlorination of a saturated carbon", "delta_h_kj_per_mol": -151.3}
{"reaction": "NCCS(=O)(=O)NCF + chlorine (ClCl) = NCC(Cl)S(=O)(=O)NCF + hydrogen chloride (Cl)", "type": "chlorination of a saturated carbon", "delta_h_kj_per_mol": -110.4}
{"reaction": "NCCS(=O)(=O)NCN + chlorine (ClCl) = NCNS(=O)(=O)C(Cl)CN + hydrogen chloride (Cl)", "type": "chlorination of a saturated carbon", "delta_h_kj_per_mol": -104.5}
{"reaction": "NCCS(=O)(=O)NCN + methane (C) = CCS(=O)(=O)NCN + methylamine (CN)", "type": "exchange of groups with methane", "delta_h_kj_per_mol": 19.1}
{"reaction": "NCCS(=O)(=O)NCO + methane (C) = ethylamine (CCN) + CS(=O)(=O)NCO", "type": "exchange of groups with methane", "delta_h_kj_per_mol": 12.2}
{"reaction": "NCCS(=O)(=O)NCO + chlorine (ClCl) = NC(Cl)CS(=O)(=O)NCO + hydrogen chloride (Cl)", "type": "chlorination of a saturated carbon", "delta_h_kj_per_mol": -137.0}
{"reaction": "NCCS(=O)(=O)NCS + chlorine (ClCl) = NC(Cl)CS(=O)(=O)NCS + hydrogen chloride (Cl)", "type": "chlorination of a saturated carbon", "delta_h_kj_per_mol": -139.7}
{"reaction": "NCCS(=O)(=O)NCS + chlorine (ClCl) = NCCS(=O)(=O)NC(S)Cl + hydrogen chloride (Cl)", "type": "chlorination of a saturated carbon", "delta_h_kj_per_mol": -111.0}
{"reaction": "NCNS(=O)(=O)CBr + chlorine (ClCl) = NC(Cl)NS(=O)(=O)CBr + hydrogen chloride (Cl)", "type": "chlorination of a saturated carbon", "delta_h_kj_per_mol": -136.5}
{"reaction": "NCNS(=O)(=O)CBr + ammonia (N) = NCNS(=O)(=O)CN + hydrogen bromide (Br)", "type": "exchange of bromine for amino", "delta_h_kj_per_mol": -6.3}
{"reaction": "NCNS(=O)(=O)CC=O + methanol (CO) = COC(O)CS(=O)(=O)NCN", "type": "addition of methanol to the carbonyl group", "delta_h_kj_per_mol": -53.4}
{"reaction": "NCNS(=O)(=O)CC=O + hydrogen ([H][H]) = NCNS(=O)(=O)CCO", "type": "hydrogenation of the C=O bond", "delta_h_kj_per_mol": -88.4}
{"reaction": "NCNS(=O)(=O)CF + chlorine (ClCl) = NC(Cl)NS(=O)(=O)CF + hydrogen chloride (Cl)", "type": "chlorination of a saturated carbon", "delta_h_kj_per_mol": -129.8}
{"reaction": "NCNS(=O)(=O)CF + chlorine (ClCl) = NCNS(=O)(=O)C(F)Cl + hydrogen chloride (Cl)", "type": "chlorination of a saturated carbon", "delta_h_kj_per_mol": -112.2}
{"reaction": "NCS(=O)(=O)NCCl + water (O) = NCS(=O)(=O)NCO + hydrogen chloride (Cl)", "type": "exchange of chlorine for hydroxyl", "delta_h_kj_per_mol": 3.5}
{"reaction": "NCS(=O)(=O)NCCl + chlorine (ClCl) = NC(Cl)S(=O)(=O)NCCl + hydrogen chloride (Cl)", "type": "chlorination of a saturated carbon", "delta_h_kj_per_mol": -107.8}
{"reaction": "O=CCNS(=O)(=O)CF + methylamine (CN) = CN=CCNS(=O)(=O)CF + water (O)", "type": "imine formation with methylamine", "delta_h_kj_per_mol": -27.0}
{"reaction": "O=CCNS(=O)(=O)CF + chlorine (ClCl) = O=CCNS(=O)(=O)C(F)Cl + hydrogen chloride (Cl)", "type": "chlorination of a saturated carbon", "delta_h_kj_per_mol": -110.6}
{"reaction": "O=CCS(=O)(=O)NCF + methane (C) = acetaldehyde (CC=O) + CS(=O)(=O)NCF", "type": "exchange of groups with methane", "delta_h_kj_per_mol": -1.1}
{"reaction": "O=CCS(=O)(=O)NCF + hydroxylamine (NO) = O=S(=O)(CC=NO)NCF + water (O)", "type": "oxime formation", "delta_h_kj_per_mol": -58.4}
{"reaction": "O=S(=O)(CBr)NCS + chlorine (ClCl) = O=S(=O)(NCS)C(Cl)Br + hydrogen chloride (Cl)", "type": "chlorination of a saturated carbon", "delta_h_kj_per_mol": -92.9}
{"reaction": "O=S(=O)(CBr)NCS + hydrogen chloride (Cl) = O=S(=O)(CCl)NCS + hydrogen bromide (Br)", "type": "exchange of bromine for chlorine", "delta_h_kj_per_mol": 15.1}